Calculated bonds broken and formed (gas phase, 298.15 K, bond dissociation enthalpies in kJ/mol, ±2 kJ/mol)

CC(=O)NC=CCOC(C)=O + O → CC(=O)NC=CC(O)OC(C)=O + [H][H]; broken C-H in CC(=O)NC=CCOC(C)=O 354.0, O-H in O 496.4; formed C-O in CC(=O)NC=CC(O)OC(C)=O 352.1, H-H in [H][H] 435.4; ΔH 850.4 - 787.5 = 62.9 kJ/mol

CC(=O)NCC=CC(C)(C)C + [H][H] → CNC(C)=O + C=CC(C)(C)C; broken C-C in CC(=O)NCC=CC(C)(C)C 393.2, H-H in [H][H] 435.4; formed C-H in CNC(C)=O 391.9, C-H in C=CC(C)(C)C 462.7; ΔH 828.6 - 854.6 = -26.0 kJ/mol

CC(=O)NCC=CC1CC1 + BrBr → BrC=CC1CC1 + CC(=O)NCBr; broken C-C in CC(=O)NCC=CC1CC1 391.9, Br-Br in BrBr 192.5; formed C-Br in BrC=CC1CC1 340.6, C-Br in CC(=O)NCBr 269.9; ΔH 584.4 - 610.5 = -26.1 kJ/mol